# Conformers, calculated (isolated molecules, atoms numbered as in the SMILES, hydrogens last, machine-learned potential, ±0.004 eV)

## CP(C)n1ncnn1

| conformer | shape | energy above the lowest (eV) |
| --- | --- | --- |
| 1 | C1-P2-N4-N5 50° | 0.000 |
| 2 | C1-P2-N4-N5 130° | 0.016 |

## CP(C)n1nnc(Oc2nc(N)c(Cl)nc2S(C)(=O)=O)n1

| conformer | shape | energy above the lowest (eV) |
| --- | --- | --- |
| 1 | C1-P2-N4-N5 132°; N6-C7-O8-C9 10°; C7-O8-C9-N10 -118°; N10-C11-N12-H28 9°; N15-C16-S17-C18 66° | 0.000 |
| 2 | C1-P2-N4-N5 135°; N6-C7-O8-C9 -17°; C7-O8-C9-N10 -62°; N10-C11-N12-H28 167°; N15-C16-S17-C18 11° | 0.060 |
| 3 | C1-P2-N4-N5 -43°; N6-C7-O8-C9 24°; C7-O8-C9-N10 57°; N10-C11-N12-H28 -13°; N15-C16-S17-C18 -13° | 0.108 |
| 4 | C1-P2-N4-N5 113°; N6-C7-O8-C9 -56°; C7-O8-C9-N10 -23°; N10-C11-N12-H28 15°; N15-C16-S17-C18 4° | 0.111 |

## CP(C)n1nnc(Sc2cnnnc2N(O)B(O)O)n1

| conformer | shape | energy above the lowest (eV) |
| --- | --- | --- |
| 1 | C1-P2-N4-N5 135°; N6-C7-S8-C9 71°; C7-S8-C9-C10 110°; N13-C14-N15-O16 171°; C14-N15-O16-H28 84°; hydrogen bond O16-H···N6 1.82 Å; hydrogen bond O18-H···N13 1.88 Å; hydrogen bond O19-H···O16 2.12 Å | 0.000 |
| 2 | C1-P2-N4-N5 -121°; N6-C7-S8-C9 67°; C7-S8-C9-C10 109°; N13-C14-N15-O16 173°; C14-N15-O16-H28 82°; hydrogen bond O16-H···N6 1.82 Å; hydrogen bond O18-H···O16 2.11 Å; hydrogen bond O19-H···N13 1.88 Å | 0.036 |
| 3 | C1-P2-N4-N5 -27°; N6-C7-S8-C9 -86°; C7-S8-C9-C10 120°; N13-C14-N15-O16 156°; C14-N15-O16-H28 94°; hydrogen bond O16-H···N20 1.89 Å; hydrogen bond O18-H···N13 1.93 Å; hydrogen bond O19-H···O16 2.18 Å | 0.053 |
| 4 | C1-P2-N4-N5 20°; N6-C7-S8-C9 85°; C7-S8-C9-C10 118°; N13-C14-N15-O16 160°; C14-N15-O16-H28 102°; hydrogen bond O16-H···N6 1.92 Å; hydrogen bond O18-H···N13 1.87 Å | 0.085 |
| 5 | C1-P2-N4-N5 49°; N6-C7-S8-C9 -92°; C7-S8-C9-C10 116°; N13-C14-N15-O16 161°; C14-N15-O16-H28 90°; hydrogen bond O16-H···N20 1.89 Å; hydrogen bond O18-H···N13 1.90 Å; hydrogen bond O19-H···O16 2.13 Å | 0.102 |

## CP(C)n1nnc2c(F)cnnc21

| conformer | shape | energy above the lowest (eV) |
| --- | --- | --- |
| 1 | C1-P2-N4-N5 129° | 0.000 |
| 2 | C1-P2-N4-N5 51° | 0.044 |